Computed bonds broken and formed (isolated molecules, 298.15 K, bond dissociation enthalpies in kcal/mol, ±0.5 kcal/mol)

CSC(O)CC=O + Cl → CSC(O)(Cl)CC=O + [H][H]: ΔH 13.4 kcal/mol
  broken: C-H in CSC(O)CC=O 90.6, Cl-H in Cl 103.0
  formed: C-Cl in CSC(O)(Cl)CC=O 76.1, H-H in [H][H] 104.1

NC(=O)C(O)CC=O + OO → NC(=O)C(O)C(O)C=O + O: ΔH -65.9 kcal/mol
  broken: C-H in NC(=O)C(O)CC=O 90.9, O-O in OO 50.1
  formed: C-O in NC(=O)C(O)C(O)C=O 88.3, H-O in O 118.6